## Conformers (calculated, isolated molecules, atoms numbered as in the SMILES, hydrogens last, from a machine-learned potential, ±0.4 kJ/mol)

### Cc1cc2c(cc1Cl)CC[C@H]([C@@H](O)c1nccnn1)C2

| conformer | shape | relative energy (kJ/mol) |
| --- | --- | --- |
| 1 | C10-C11-C12-O13 -59°; C11-C12-O13-H32 113°; C11-C12-C14-N15 65°; hydrogen bond O13-H···N19 2.01 Å | 0.0 |
| 2 | C10-C11-C12-O13 -60°; C11-C12-O13-H32 111°; C11-C12-C14-N15 -113°; hydrogen bond O13-H···N15 2.03 Å | 2.8 |
| 3 | C10-C11-C12-O13 59°; C11-C12-O13-H32 86°; C11-C12-C14-N15 92°; hydrogen bond O13-H···N19 2.15 Å | 4.0 |
| 4 | C10-C11-C12-O13 58°; C11-C12-O13-H32 81°; C11-C12-C14-N15 -83°; hydrogen bond O13-H···N15 2.22 Å | 4.0 |
| 5 | C10-C11-C12-O13 170°; C11-C12-O13-H32 105°; C11-C12-C14-N15 77°; hydrogen bond O13-H···N19 2.04 Å | 5.3 |

### O=C[C@H](CBr)c1cccs1

| conformer | shape | relative energy (kJ/mol) |
| --- | --- | --- |
| 1 | O1-C2-C3-C4 1°; C2-C3-C4-Br5 172°; C2-C3-C6-C7 -120° | 0.0 |
| 2 | O1-C2-C3-C4 20°; C2-C3-C4-Br5 71°; C2-C3-C6-C7 47° | 0.2 |
| 3 | O1-C2-C3-C4 5°; C2-C3-C4-Br5 174°; C2-C3-C6-C7 58° | 0.5 |
| 4 | O1-C2-C3-C4 18°; C2-C3-C4-Br5 72°; C2-C3-C6-C7 -119° | 1.7 |
| 5 | O1-C2-C3-C4 -135°; C2-C3-C4-Br5 60°; C2-C3-C6-C7 -107° | 4.5 |

### C[C@H](c1ncsn1)[C@H]1C[C@H](NC(=O)NC2CC2)[C@@H](F)[C@H](F)O1

| conformer | shape | relative energy (kJ/mol) |
| --- | --- | --- |
| 1 | C1-C2-C3-N4 -70°; C1-C2-C8-C9 -179°; C9-C10-N11-C12 169°; C10-N11-C12-O13 -13°; N11-C12-N14-C15 15°; C2 on C8 equatorial; N11 on C10 axial; F19 on C18 axial; F21 on C20 axial | 0.0 |
| 2 | C1-C2-C3-N4 -68°; C1-C2-C8-C9 -180°; C9-C10-N11-C12 163°; C10-N11-C12-O13 -10°; N11-C12-N14-C15 172°; C2 on C8 equatorial; N11 on C10 axial; F19 on C18 axial; F21 on C20 axial | 10.0 |
| 3 | C1-C2-C3-N4 -12°; C1-C2-C8-C9 -59°; C9-C10-N11-C12 72°; C10-N11-C12-O13 10°; N11-C12-N14-C15 -171°; C2 on C8 equatorial; N11 on C10 axial; F19 on C18 axial; F21 on C20 axial | 15.0 |
| 4 | C1-C2-C3-N4 -61°; C1-C2-C8-C9 177°; C9-C10-N11-C12 -66°; C10-N11-C12-O13 10°; N11-C12-N14-C15 21° | 17.6 |
| 5 | C1-C2-C3-N4 78°; C1-C2-C8-C9 -178°; C9-C10-N11-C12 121°; C10-N11-C12-O13 -5°; N11-C12-N14-C15 -22° | 24.5 |

### C[C@H](c1ncsn1)[C@H]1C[C@@H](NC(=O)NC2CC2)[C@H](F)[C@@H](F)O1

| conformer | shape | relative energy (kJ/mol) |
| --- | --- | --- |
| 1 | C1-C2-C3-N4 -62°; C1-C2-C8-C9 180°; C9-C10-N11-C12 -77°; C10-N11-C12-O13 14°; N11-C12-N14-C15 -14°; C2 on C8 equatorial; N11 on C10 equatorial; F19 on C18 equatorial; F21 on C20 equatorial | 0.0 |
| 2 | C1-C2-C3-N4 -68°; C1-C2-C8-C9 180°; C9-C10-N11-C12 66°; C10-N11-C12-O13 -10°; N11-C12-N14-C15 -20°; C2 on C8 equatorial; N11 on C10 equatorial; F19 on C18 equatorial; F21 on C20 equatorial | 6.2 |
| 3 | C1-C2-C3-N4 -60°; C1-C2-C8-C9 177°; C9-C10-N11-C12 -74°; C10-N11-C12-O13 -11°; N11-C12-N14-C15 16° | 8.7 |
| 4 | C1-C2-C3-N4 -61°; C1-C2-C8-C9 178°; C9-C10-N11-C12 -76°; C10-N11-C12-O13 10°; N11-C12-N14-C15 21° | 9.2 |
| 5 | C1-C2-C3-N4 -64°; C1-C2-C8-C9 180°; C9-C10-N11-C12 -82°; C10-N11-C12-O13 -13°; N11-C12-N14-C15 -17° | 9.6 |